Calculated geometry (isolated molecules, Å, at the energy minimum)

45
C15H21F2N5OSi
F 4.250 -2.666 0.443
C -1.575 1.846 -1.196
H -3.326 4.353 -2.338
O -1.102 -3.011 -1.457
N -0.493 1.181 -0.722
H 2.815 -2.355 -0.911
F 3.870 -0.722 -0.469
C -0.929 -2.097 -2.521
C 1.718 -3.470 2.719
C 2.259 -1.553 1.049
H -2.034 4.453 1.787
H 0.586 4.129 -0.641
H 2.216 -3.211 3.635
H -1.049 2.987 1.739
N 0.825 -0.779 -0.745
H 3.727 -1.426 2.634
H -2.807 2.873 1.631
H 2.204 -0.587 2.975
H -0.249 4.709 -2.083
N -2.217 -0.024 -2.565
H 3.373 0.115 1.849
N 0.986 -4.625 2.582
H -0.382 5.606 -0.568
C -0.298 -0.047 -1.169
C 0.503 -4.655 1.316
H -3.270 1.747 -2.521
H -3.532 5.324 -0.885
H -0.118 -5.451 0.946
Si -1.813 3.589 -0.523
C 3.267 -1.865 -0.054
C 1.129 -0.726 0.486
C -1.162 -0.673 -2.092
H 0.070 -2.185 -2.957
H 0.540 -0.147 1.203
H 0.832 -5.317 3.291
C -3.375 4.308 -1.250
C 2.936 -0.817 2.201
H -4.251 3.719 -0.976
C -2.410 1.227 -2.118
N 0.878 -3.599 0.636
C -1.941 3.465 1.333
C 1.643 -2.848 1.504
H -1.670 -2.335 -3.281
C -0.326 4.606 -1.000
H -0.299 -3.043 -0.915

Structure: C[C@](/C=N/c1nc([Si](C)(C)C)cnc1CO)(c1c[nH]cn1)C(F)F

25
C9H16
H -2.746 -1.696 0.148
C 1.148 0.769 -1.791
C -0.569 -0.218 -0.287
C -1.119 -0.497 1.115
H -0.256 -2.594 1.764
C -0.059 2.204 -0.154
C 0.551 0.822 -0.386
H 0.705 2.980 -0.219
H 1.605 -0.201 -1.990
H -2.657 -1.803 1.968
H 2.417 1.367 0.547
H 1.917 1.534 -1.911
H 0.378 0.943 -2.545
H -0.593 -2.299 -1.188
H -0.522 2.270 0.832
C 1.656 0.591 0.645
H 0.943 -1.823 -0.444
C -0.694 -1.960 1.009
H 2.148 -0.371 0.508
H 1.267 0.630 1.662
C -2.144 -1.587 1.043
C -0.138 -1.712 -0.389
H -0.825 2.419 -0.901
H -1.349 0.066 -1.002
H -1.063 0.165 1.966

Structure: CC(C)(C)[C@H]1C[C@@H]2C[C@@H]21

40
C13H16N7O3P
C 1.736 -0.815 0.720
N 1.116 0.268 2.847
H -2.283 2.813 -0.491
N 3.419 1.748 0.029
C 0.906 0.271 1.403
H 0.496 -5.745 -1.194
C 0.142 3.648 -0.927
C -2.288 1.748 -0.677
H -4.479 -0.841 -0.889
H -4.420 1.608 -0.460
C -1.093 1.077 -0.943
H -0.480 3.906 -0.070
H 3.155 1.062 -0.661
H -0.126 -0.043 1.226
H 1.886 -1.751 2.494
O 2.836 2.767 1.965
N -1.300 -3.235 -1.094
C -0.009 -4.818 -0.997
C 2.528 2.124 0.973
N 2.180 -1.782 1.532
H 0.307 0.658 3.311
O 1.926 -0.797 -0.492
N 0.371 -3.945 -0.027
O -3.418 -2.977 -1.894
C -3.546 -0.297 -0.892
H 0.478 2.343 1.350
H 4.391 1.918 0.215
C 1.092 1.663 0.755
C -1.142 -0.301 -1.186
C -2.463 -2.429 -1.426
C -3.506 1.068 -0.659
H -0.349 3.968 -1.846
N -1.061 -4.408 -1.673
C -2.354 -0.984 -1.138
H 2.487 -2.643 1.114
H 1.898 0.867 3.087
N -0.457 -2.946 -0.099
P 0.560 1.863 -1.034
H -0.221 -0.822 -1.408
H 1.082 4.195 -0.842

Structure: C[P@](c1cccc(C(=O)n2ncnn2)c1)[C@H](C(N)=O)[C@H](N)C(N)=O

40
C13H16N7O3P
H 1.507 -2.241 -2.260
C 1.761 -0.396 0.558
C 3.449 0.257 -1.050
H 4.286 0.889 -1.311
N 2.377 2.107 1.943
C 0.648 2.942 2.667
H 3.438 -0.836 -2.893
H -2.490 2.244 -1.102
H -0.470 -1.196 2.203
H 0.049 1.139 -0.575
N -0.821 0.917 -1.038
N -3.293 1.791 -0.698
O -4.041 -0.172 0.154
C -0.313 -2.225 1.877
H 0.582 -2.615 2.362
H -4.222 2.159 -0.786
H -0.595 0.431 -1.899
C 3.360 1.470 1.080
O -1.022 -1.622 -2.768
H -2.448 -1.860 0.130
N 1.636 3.257 3.543
C 1.272 -1.359 -0.320
P -0.153 -2.445 0.061
N 1.076 2.217 1.653
C -3.126 0.545 -0.232
C 2.828 0.423 0.187
C -1.655 0.083 -0.183
H -1.161 -2.822 2.210
C -1.631 -1.437 -0.459
N -3.207 -1.904 -2.239
H -0.374 3.250 2.784
H -1.351 0.247 0.855
C -1.912 -1.672 -1.929
N 2.726 2.732 3.067
C 2.972 -0.708 -1.926
O 4.495 1.842 1.135
H -3.456 -1.938 -3.212
H -3.920 -1.724 -1.551
C 1.892 -1.507 -1.565
H 1.307 -0.265 1.528

Structure: C[P@](c1cccc(C(=O)n2ncnn2)c1)[C@H](C(N)=O)[C@@H](N)C(N)=O